Calculated bonds broken and formed (isolated molecules, 298.15 K, bond dissociation enthalpies in kcal/mol, from a machine-learned potential, ±0.5 kcal/mol)

C=C(C)CBCC + N (ammonia) → CN (methylamine) + C=CCBCC; broken C-C in C=C(C)CBCC 98.6, N-H in N (ammonia) 107.2; formed C-N in CN (methylamine) 84.2, C-H in C=CCBCC 106.6; ΔH 205.8 - 190.8 = 15.0 kcal/mol

COC(=O)c1cocc1C(=O)O + CCl (chloromethane) → COC(=O)c1cocc1C(=O)OC + Cl (hydrogen chloride); broken O-H in COC(=O)c1cocc1C(=O)O 113.7, C-Cl in CCl (chloromethane) 83.6; formed O-C in COC(=O)c1cocc1C(=O)OC 87.4, H-Cl in Cl (hydrogen chloride) 103.0; ΔH 197.3 - 190.4 = 6.9 kcal/mol